A distorted molecule, calculated positions (Å) and forces (eV/Å, ±0.009). Atoms in the order of the SMILES, hydrogens last

CC(C)(C)CN=C=S:

Energy above the relaxed shape: 1.186 eV

atom x y z Fx Fy Fz
C1 -1.072 -0.203 1.127 -4.308 0.281 -4.334
C2 -0.172 -0.441 -0.041 0.309 1.859 -2.061
C3 0.191 -1.863 -0.320 -0.595 -1.627 2.054
C4 -0.828 0.057 -1.344 0.413 2.420 -1.035
C5 1.143 0.385 0.230 -1.486 -1.538 -5.024
N6 0.861 1.737 0.287 0.321 2.436 0.640
C7 1.233 2.857 0.500 -0.199 -1.599 0.211
S8 1.675 4.311 0.888 0.005 0.513 -0.116
H9 -1.994 -0.880 0.942 1.081 1.347 0.577
H10 -1.362 0.858 1.265 0.132 -0.728 -0.205
H11 -0.604 -0.553 1.901 2.365 -1.805 4.901
H12 0.909 -1.932 -1.116 -0.069 -0.169 -0.654
H13 -0.724 -2.546 -0.441 1.352 1.098 -0.195
H14 0.716 -2.244 0.574 -0.120 -0.218 -0.215
H15 -1.801 -0.383 -1.540 0.202 -0.788 -0.156
H16 -1.141 1.139 -1.277 0.615 -0.736 0.221
H17 -0.136 0.050 -2.277 -1.140 -0.474 1.566
H18 1.784 0.186 -0.685 -0.395 0.329 0.928
H19 1.607 -0.065 1.010 1.516 -0.603 2.897

Bond to hydrogen, length, relaxed length, force on H away from its neighbour:
C1–H9 1.159 1.090 -1.739
C1–H10 1.109 1.091 -0.757
C1–H11 0.970 1.091 5.704
C3–H12 1.074 1.091 0.449
C3–H13 1.148 1.090 -1.710
C3–H14 1.105 1.091 -0.156
C4–H15 1.086 1.089 0.166
C4–H16 1.128 1.090 -0.863
C4–H17 1.162 1.091 -1.934
C5–H18 1.135 1.091 -1.029
C5–H19 1.013 1.092 3.193